**Enthalpies of homolysis, computed (gas phase, 298.15 K, from a machine-learned potential, ±0.5 kcal/mol)**

O=CC1CCCCCS1:

bond	radicals formed	enthalpy of homolysis (kcal/mol)
C-H	O=CC1CC[CH]CCS1 + [H] (hydrogen atom)	97.7
C-H	O=CC1C[CH]CCCS1 + [H] (hydrogen atom)	97.3
C-H	O=CC1CCC[CH]CS1 + [H] (hydrogen atom)	97.2
C-H	O=CC1[CH]CCCCS1 + [H] (hydrogen atom)	95.4
C-H	O=CC1CCCC[CH]S1 + [H] (hydrogen atom)	93.2
C-H	O=[C]C1CCCCCS1 + [H] (hydrogen atom)	90.7
C-H	O=C[C]1CCCCCS1 + [H] (hydrogen atom)	79.0
C-C	[CH]=O (formyl radical) + [CH]1CCCCCS1	75.1

CSCNc1cccc(C(F)(F)F)c1:

bond	radicals formed	enthalpy of homolysis (kcal/mol)
C-F	CSCNc1cccc([C](F)F)c1 + [F] (fluorine atom)	119.1
C-H	CSCNc1cc[c]c(C(F)(F)F)c1 + [H] (hydrogen atom)	115.2
C-H	CSCNc1[c]c(C(F)(F)F)ccc1 + [H] (hydrogen atom)	113.6
C-H	CSCNc1c[c]cc(C(F)(F)F)c1 + [H] (hydrogen atom)	113.0
C-H	CSCNc1[c]ccc(C(F)(F)F)c1 + [H] (hydrogen atom)	112.8
C-C	CSCNc1c[c]ccc1 + F[C](F)F	110.5
C-N	CSC[NH] + FC(F)(F)c1c[c]ccc1	101.0
C-H	[CH2]SCNc1cccc(C(F)(F)F)c1 + [H] (hydrogen atom)	93.7
N-H	CSC[N]c1cccc(C(F)(F)F)c1 + [H] (hydrogen atom)	89.6
C-H	CS[CH]Nc1cccc(C(F)(F)F)c1 + [H] (hydrogen atom)	88.1
C-S	[CH3] (methyl radical) + FC(F)(F)c1cccc(NC[S])c1	73.7
C-N	[CH2]SC + [NH]c1cccc(C(F)(F)F)c1	67.2
C-S	C[S] + [CH2]Nc1cccc(C(F)(F)F)c1	64.6

CN(CC(F)(F)F)C(=O)CC(C)(C)C:

bond	radicals formed	enthalpy of homolysis (kcal/mol)
C-F	CN(C[C](F)F)C(=O)CC(C)(C)C + [F] (fluorine atom)	127.4
C-H	[CH2]C(C)(C)CC(=O)N(C)CC(F)(F)F + [H] (hydrogen atom)	102.7
C-H	CN(CC(F)(F)F)C(=O)[CH]C(C)(C)C + [H] (hydrogen atom)	94.9
C-H	CN([CH]C(F)(F)F)C(=O)CC(C)(C)C + [H] (hydrogen atom)	94.5
C-H	[CH2]N(CC(F)(F)F)C(=O)CC(C)(C)C + [H] (hydrogen atom)	93.1
C-C	[CH2]N(C)C(=O)CC(C)(C)C + F[C](F)F	90.6
C-N	C[N]C(=O)CC(C)(C)C + [CH2]C(F)(F)F	90.1
C-N	C[N]CC(F)(F)F + CC(C)(C)C[C]=O	89.3
C-N	[CH3] (methyl radical) + CC(C)(C)CC(=O)[N]CC(F)(F)F	89.2
C-C	CN([C]=O)CC(F)(F)F + [CH2]C(C)(C)C	86.3
C-C	C[C](C)CC(=O)N(C)CC(F)(F)F + [CH3] (methyl radical)	86.2
C-C	[CH2]C(=O)N(C)CC(F)(F)F + C[C](C)C (tert-butyl radical)	82.9

CP(C)NCc1ccccc1N:

bond	radicals formed	enthalpy of homolysis (kcal/mol)
C-H	CP(C)NCc1c[c]ccc1N + [H] (hydrogen atom)	113.6
C-H	CP(C)NCc1ccc[c]c1N + [H] (hydrogen atom)	113.0
C-H	CP(C)NCc1cc[c]cc1N + [H] (hydrogen atom)	112.5
C-H	CP(C)NCc1[c]cccc1N + [H] (hydrogen atom)	112.2
C-N	CP(C)NCc1[c]cccc1 + [NH2] (amino radical)	105.7
C-C	[CH2]NP(C)C + Nc1[c]cccc1	97.5
C-H	[CH2]P(C)NCc1ccccc1N + [H] (hydrogen atom)	96.8
N-H	CP(C)NCc1ccccc1[NH] + [H] (hydrogen atom)	91.7
N-H	CP(C)[N]Cc1ccccc1N + [H] (hydrogen atom)	90.8
C-H	CP(C)N[CH]c1ccccc1N + [H] (hydrogen atom)	82.4
N-P	C[P]C + [NH]Cc1ccccc1N	78.4
C-P	[CH3] (methyl radical) + C[P]NCc1ccccc1N	70.6
C-N	CP(C)[NH] + [CH2]c1ccccc1N	62.6

CC(C)(C)C1CC(C(N)=O)CO1:

bond	radicals formed	enthalpy of homolysis (kcal/mol)
N-H	CC(C)(C)C1CC(C([NH])=O)CO1 + [H] (hydrogen atom)	113.7
C-H	[CH2]C(C)(C)C1CC(C(N)=O)CO1 + [H] (hydrogen atom)	101.9
C-N	CC(C)(C)C1CC([C]=O)CO1 + [NH2] (amino radical)	99.8
C-H	CC(C)(C)C1[CH]C(C(N)=O)CO1 + [H] (hydrogen atom)	98.0
C-H	CC(C)(C)C1CC(C(N)=O)[CH]O1 + [H] (hydrogen atom)	94.5
C-H	CC(C)(C)[C]1CC(C(N)=O)CO1 + [H] (hydrogen atom)	93.8
C-H	CC(C)(C)C1C[C](C(N)=O)CO1 + [H] (hydrogen atom)	92.5
C-C	[CH3] (methyl radical) + C[C](C)C1CC(C(N)=O)CO1	87.8
C-C	CC(C)(C)C1C[CH]CO1 + N[C]=O	86.4
C-C	C[C](C)C (tert-butyl radical) + NC(=O)C1C[CH]OC1	83.8

C=CC(OC#N)c1ccco1:

bond	radicals formed	enthalpy of homolysis (kcal/mol)
C-H	C=CC(OC#N)c1c[c]co1 + [H] (hydrogen atom)	120.5
C-H	C=CC(OC#N)c1[c]cco1 + [H] (hydrogen atom)	120.4
C-H	C=CC(OC#N)c1cc[c]o1 + [H] (hydrogen atom)	120.1
C-H	[CH]=CC(OC#N)c1ccco1 + [H] (hydrogen atom)	112.5
C-O	C=CC([O])c1ccco1 + [C]#N	110.6
C-H	C=[C]C(OC#N)c1ccco1 + [H] (hydrogen atom)	109.4
C-C	C=C[CH]OC#N + [c]1ccco1	97.1
C-C	[CH]=C (vinyl radical) + N#CO[CH]c1ccco1	89.7
C-H	C=C[C](OC#N)c1ccco1 + [H] (hydrogen atom)	78.1
C-O	C=C[CH]c1ccco1 + N#C[O]	41.1

CSc1cc2ccc(C(C)=O)cc2o1:

bond	radicals formed	enthalpy of homolysis (kcal/mol)
C-H	CSc1[c]c2ccc(C(C)=O)cc2o1 + [H] (hydrogen atom)	120.6
C-H	CSc1cc2ccc(C(C)=O)[c]c2o1 + [H] (hydrogen atom)	114.3
C-H	CSc1cc2[c]cc(C(C)=O)cc2o1 + [H] (hydrogen atom)	113.7
C-H	CSc1cc2c[c]c(C(C)=O)cc2o1 + [H] (hydrogen atom)	112.3
C-C	CSc1cc2cc[c]cc2o1 + C[C]=O (acetyl radical)	98.7
C-H	[CH2]C(=O)c1ccc2cc(SC)oc2c1 + [H] (hydrogen atom)	96.7
C-H	[CH2]Sc1cc2ccc(C(C)=O)cc2o1 + [H] (hydrogen atom)	95.6
C-S	C[S] + CC(=O)c1ccc2c[c]oc2c1	93.9
C-C	CSc1cc2ccc([C]=O)cc2o1 + [CH3] (methyl radical)	84.8
C-S	[CH3] (methyl radical) + CC(=O)c1ccc2cc([S])oc2c1	61.5